Deprotonation enthalpies, computed (isolated molecules, 298.15 K, from a machine-learned potential, ±2 kJ/mol)

**N#Cc1ccc(CC(C=O)C2CC2)cc1**

ion formed: atom, deprotonation enthalpy (kJ/mol)
N#Cc1ccc(C[C-](C=O)C2CC2)cc1: C, 1455.5

**NC(=O)C(N)C(=O)OCC(=O)O**

NC(=O)C(N)C(=O)OCC(=O)[O-]: O, 1365.2
[NH-]C(=O)C(N)C(=O)OCC(=O)O: N, 1395.9
NC(=O)[C-](N)C(=O)OCC(=O)O: C, 1396.6
NC(=O)C(N)C(=O)O[CH-]C(=O)O: C, 1503.7
[NH-]C(C(N)=O)C(=O)OCC(=O)O: N, 1514.7

**CN(C)c1nc(C(=O)O)co1**

CN(C)c1nc(C(=O)[O-])co1: O, 1439.3

**NNc1ccnnc1S(=O)(=O)Nc1ccncc1C(F)F**

NNc1ccnnc1S(=O)(=O)[N-]c1ccncc1C(F)F: N, 1341.2
N[N-]c1ccnnc1S(=O)(=O)Nc1ccncc1C(F)F: N, 1382.7

**COC(=O)C1CN1**

COC(=O)C1C[N-]1: N, 1588.4
COC(=O)[C-]1CN1: C, 1613.5

**O=[N+]([O-])c1cnc(S(=O)(=O)NC(F)(F)F)c(F)n1**

O=[N+]([O-])c1cnc(S(=O)(=O)[N-]C(F)(F)F)c(F)n1: N, 1284.3

**NCc1csc(C(N)=O)n1**

[NH-]C(=O)c1nc(CN)cs1: N, 1474.6
[NH-]Cc1csc(C(N)=O)n1: N, 1617.6

**CC(=O)CC(N)(C#N)CB(O)O**

[CH2-]C(=O)CC(N)(C#N)CB(O)O: C, 1422.2
CC(=O)[CH-]C(N)(C#N)CB(O)O: C, 1432.2
CC(=O)CC(N)(C#N)CB([O-])O: O, 1442.1

**C=CC=CCO**

C=CC=CC[O-]: O, 1551.3

**O=C(CO)Nc1cccc(CO)c1**

O=C(CO)[N-]c1cccc(CO)c1: N, 1408.3
O=C(CO)Nc1cccc(C[O-])c1: O, 1512.4
O=C([CH-]O)Nc1cccc(CO)c1: C, 1517.5

**CC(=O)c1ccc2c(O)c[nH]c2c1**

CC(=O)c1ccc2c(O)c[n-]c2c1: N, 1421.8
CC(=O)c1ccc2c([O-])c[nH]c2c1: O, 1446.7
[CH2-]C(=O)c1ccc2c(O)c[nH]c2c1: C, 1518.0